Relaxed molecules: computed positions (Å); atoms in no particular order

22
C10H10BrN
H 3.524 0.316 0.793
C 2.220 -0.165 -0.855
H 1.003 1.324 -1.799
C -0.852 1.114 0.057
C -2.415 -0.389 1.098
C -1.834 -1.463 0.421
H -2.381 1.730 1.436
C -1.923 0.904 0.913
H 2.180 -1.224 -0.611
N -4.418 -0.798 2.692
C -0.260 0.051 -0.626
H -0.473 2.117 -0.088
H -0.323 -2.068 -0.965
C -0.766 -1.235 -0.433
H 2.689 1.707 0.094
Br 3.668 -0.039 -2.169
H 1.802 0.563 1.115
C -3.523 -0.614 1.981
H 0.796 -0.296 -2.451
H -2.224 -2.460 0.565
C 0.923 0.271 -1.529
C 2.586 0.656 0.362

SMILES: C[C@H](Br)Cc1ccc(C#N)cc1

---

31
C12H15NO3
H 0.176 3.105 -2.835
O -0.889 0.706 1.653
H -2.689 2.030 -0.108
C 1.640 1.935 -0.020
H 1.439 1.794 1.034
O -0.075 -3.032 2.985
H -0.293 -2.141 2.690
C -1.688 1.701 -0.392
C -1.183 -2.778 0.191
O -1.571 -0.624 -0.053
H -0.611 3.149 0.764
C 3.129 1.727 -1.906
H 3.621 1.122 0.094
C 2.156 2.287 -2.727
C -0.695 2.859 -0.283
H -2.067 -3.539 2.721
H 0.027 -4.429 0.683
C -1.324 0.579 0.546
C -1.064 -3.888 2.458
C 2.867 1.553 -0.552
H -0.913 -4.859 2.925
N -1.367 -1.702 0.844
H 2.352 2.434 -3.780
H 4.084 1.434 -2.318
H -1.740 1.320 -1.411
C 0.930 2.665 -2.193
C -0.963 -4.047 0.947
H -1.097 3.711 -0.832
H -1.164 -2.775 -0.897
H -1.687 -4.790 0.602
C 0.657 2.493 -0.835

SMILES: O=C(CCc1ccccc1)O/N=C/CCO

---

22
C7H8F3NO3
H 1.112 -0.347 -0.590
C 2.546 -0.148 -2.764
C -0.689 0.812 0.642
H 2.390 -0.372 -3.816
C -2.334 -1.362 2.359
F -3.193 -0.491 1.816
N 0.867 0.487 -1.133
O 1.178 1.799 -2.960
O -0.544 2.319 -1.145
H -0.013 2.414 -1.973
O 0.635 -1.136 0.905
C -0.264 -0.384 1.304
C -0.137 1.224 -0.539
C 1.477 0.800 -2.315
H 3.509 0.350 -2.667
F -2.872 -1.777 3.512
C -0.976 -0.751 2.597
H -1.482 1.410 1.059
H -1.124 0.124 3.227
F -2.271 -2.418 1.544
H 2.559 -1.066 -2.184
H -0.373 -1.486 3.122

SMILES: CC(=O)N/C(O)=C\C(=O)CC(F)(F)F